# Conformers (calculated, gas phase, atoms numbered as in the SMILES, hydrogens last, ±0.1 kcal/mol)

## CC(=O)C[C@@H]1OCC[C@@]2(OC(F)(F)F)S[C@]2(/C(=N/O)NC(C)=O)O1

conformer: shape, energy above the lowest (kcal/mol)
1: C1-C2-C4-C5 -170°; C2-C4-C5-O6 -175°; C8-C9-O10-C11 69°; C9-O10-C11-F12 33°; S15-C16-C17-N18 71°; hydrogen bond O19-H···O23 1.64 Å; hydrogen bond N20-H···O3 2.09 Å, 0.00
2: C1-C2-C4-C5 -112°; C2-C4-C5-O6 178°; C8-C9-O10-C11 69°; C9-O10-C11-F12 153°; S15-C16-C17-N18 79°, 1.35
3: C1-C2-C4-C5 -164°; C2-C4-C5-O6 -175°; C8-C9-O10-C11 70°; C9-O10-C11-F12 152°; S15-C16-C17-N18 60°; hydrogen bond O19-H···O23 1.64 Å, 2.30
4: C1-C2-C4-C5 143°; C2-C4-C5-O6 -70°; C8-C9-O10-C11 68°; C9-O10-C11-F12 -88°; S15-C16-C17-N18 85°; hydrogen bond O19-H···O23 1.66 Å, 4.87
5: C1-C2-C4-C5 164°; C2-C4-C5-O6 -73°; C8-C9-O10-C11 68°; C9-O10-C11-F12 32°; S15-C16-C17-N18 76°, 5.30

## CC(=O)CCO[C@@]12NCCCS[C@@H]1CCS2

1: C1-C2-C4-C5 112°; C2-C4-C5-O6 -59°; C4-C5-O6-C7 172°; C5-O6-C7-N8 65°, 0.00
2: C1-C2-C4-C5 42°; C2-C4-C5-O6 55°; C4-C5-O6-C7 162°; C5-O6-C7-N8 52°, 0.45
3: C1-C2-C4-C5 48°; C2-C4-C5-O6 -77°; C4-C5-O6-C7 168°; C5-O6-C7-N8 53°, 0.56
4: C1-C2-C4-C5 176°; C2-C4-C5-O6 176°; C4-C5-O6-C7 156°; C5-O6-C7-N8 57°, 0.63
5: C1-C2-C4-C5 89°; C2-C4-C5-O6 -178°; C4-C5-O6-C7 158°; C5-O6-C7-N8 56°, 1.07

## CC(=O)CCO[C@@H]1C[C@@H](S(C)(=O)=O)[C@@H](/C=N\O)S1

1: C1-C2-C4-C5 -174°; C2-C4-C5-O6 177°; C4-C5-O6-C7 79°; C5-O6-C7-C8 -176°; C8-C9-S10-C11 174°, 0.00
2: C1-C2-C4-C5 180°; C2-C4-C5-O6 -173°; C4-C5-O6-C7 -72°; C5-O6-C7-C8 -153°; C8-C9-S10-C11 174°, 0.64
3: C1-C2-C4-C5 174°; C2-C4-C5-O6 176°; C4-C5-O6-C7 180°; C5-O6-C7-C8 -86°; C8-C9-S10-C11 174°, 0.65
4: C1-C2-C4-C5 155°; C2-C4-C5-O6 -61°; C4-C5-O6-C7 -73°; C5-O6-C7-C8 -159°; C8-C9-S10-C11 -77°, 0.93